Geometry, computed (gas phase, Å, at the energy minimum)

C#CO/N=C\n1ncc(C(C)(C)NC)c1S(N)(=O)=O, C10H15N5O3S:

Rotational constants (GHz): 0.601, 0.232, 0.190

34
C#CO/N=C\n1ncc(C(C)(C)NC)c1S(N)(=O)=O
C 5.207 1.657 -4.078
C 4.305 1.495 -3.301
O 3.335 1.226 -2.463
N 2.814 2.435 -1.931
C 1.861 2.226 -1.113
N 1.360 0.994 -0.658
N 2.199 -0.026 -0.379
C 1.438 -0.941 0.187
C 0.082 -0.545 0.303
C -1.017 -1.419 0.867
C -0.417 -2.436 1.845
C -1.694 -2.188 -0.270
N -2.057 -0.592 1.508
C -1.642 0.100 2.732
C 0.072 0.721 -0.259
S -1.182 1.962 -0.447
N -2.575 1.195 -0.672
O -0.868 2.667 -1.646
O -1.249 2.635 0.806
H 6.002 1.807 -4.761
H 1.386 3.113 -0.727
H 1.888 -1.866 0.505
H -1.225 -2.994 2.321
H 0.219 -3.152 1.326
H 0.176 -1.953 2.619
H -2.146 -1.510 -0.991
H -2.472 -2.842 0.129
H -0.966 -2.805 -0.794
H -2.827 -1.212 1.736
H -0.782 0.729 2.517
H -2.450 0.753 3.052
H -1.390 -0.579 3.550
H -2.664 0.822 -1.607
H -2.725 0.522 0.092

C#CONC(C)(C)c1ncc(C(=O)Oc2cnnnc2C(=O)O)[nH]1, C13H12N6O5:

Rotational constants (GHz): 0.430, 0.156, 0.133

36
C#CONC(C)(C)c1ncc(C(=O)Oc2cnnnc2C(=O)O)[nH]1
C -1.919 1.617 -1.982
C -1.863 0.436 -2.204
O -1.781 -0.832 -2.504
N -1.834 -1.631 -1.271
C -0.710 -2.578 -1.311
C -0.599 -3.356 -2.615
C -0.957 -3.524 -0.134
C 0.540 -1.786 -1.057
N 1.764 -2.163 -1.402
C 2.588 -1.192 -0.924
C 1.851 -0.216 -0.290
C 2.248 1.002 0.372
O 3.348 1.394 0.631
O 1.082 1.687 0.707
C 1.067 2.702 1.590
C 2.061 3.656 1.782
N 1.902 4.655 2.653
N 0.792 4.773 3.356
N -0.177 3.894 3.212
C -0.074 2.871 2.364
C -1.271 1.947 2.344
O -1.343 0.954 1.671
O -2.244 2.336 3.160
N 0.539 -0.622 -0.384
H -2.004 2.657 -1.800
H -2.693 -2.160 -1.406
H -0.472 -2.685 -3.460
H 0.262 -4.019 -2.572
H -1.501 -3.951 -2.762
H -0.116 -4.208 -0.047
H -1.062 -2.968 0.796
H -1.862 -4.110 -0.303
H 3.655 -1.225 -1.057
H 2.993 3.632 1.243
H -1.944 3.151 3.602
H -0.265 -0.138 -0.000

C#CON[C@@H]1[C@@H](NC(=O)Nc2cnno2)NCC[C@@H]1C(=O)NC, C12H17N7O4:

Rotational constants (GHz): 0.422, 0.135, 0.117

40
C#CON[C@@H]1[C@@H](NC(=O)Nc2cnno2)NCC[C@@H]1C(=O)NC
C 0.928 -2.851 -4.050
C 0.967 -2.883 -2.849
O 0.956 -2.958 -1.544
N 1.169 -1.619 -0.974
C -0.138 -0.994 -0.797
C 0.131 0.380 -0.155
N 0.577 1.263 -1.224
C 1.078 2.536 -1.009
O 1.875 3.060 -1.758
N 0.557 3.155 0.106
C 0.890 4.435 0.450
C 1.747 5.365 -0.060
N 1.633 6.463 0.755
N 0.813 6.286 1.676
O 0.278 4.922 1.519
N -1.036 0.921 0.527
C -2.276 0.504 -0.125
C -2.509 -1.007 0.016
C -1.187 -1.798 -0.011
C -0.670 -2.117 1.384
O -0.813 -1.367 2.343
N 0.025 -3.271 1.486
C 0.563 -3.706 2.762
H 0.934 -2.840 -5.110
H 1.542 -1.877 -0.063
H -0.539 -0.829 -1.800
H 0.910 0.269 0.610
H 1.115 0.799 -1.941
H -0.223 2.687 0.567
H 2.394 5.321 -0.911
H -1.032 0.537 1.468
H -2.211 0.797 -1.173
H -3.106 1.057 0.310
H -3.020 -1.211 0.955
H -3.153 -1.355 -0.792
H -1.333 -2.738 -0.541
H 0.054 -3.890 0.695
H -0.235 -3.864 3.484
H 1.236 -2.951 3.162
H 1.107 -4.633 2.612

C#CON[C@@H]1[C@H](NC(=O)Nc2cnno2)NCC[C@H]1C(=O)NC, C12H17N7O4:

Rotational constants (GHz): 0.378, 0.150, 0.123

40
C#CON[C@@H]1[C@H](NC(=O)Nc2cnno2)NCC[C@H]1C(=O)NC
C -0.994 1.132 -3.967
C -0.927 0.050 -3.447
O -0.760 -1.118 -2.887
N -1.648 -1.254 -1.724
C -0.853 -1.233 -0.495
C -0.531 0.203 -0.044
N -1.691 1.027 -0.241
C -1.875 2.273 0.287
O -2.931 2.869 0.250
N -0.727 2.786 0.876
C -0.714 4.014 1.476
C -1.671 4.938 1.779
N -1.013 5.960 2.414
N 0.210 5.748 2.515
O 0.469 4.436 1.895
N 0.650 0.808 -0.656
C 1.828 -0.033 -0.465
C 1.653 -1.420 -1.070
C 0.402 -2.129 -0.515
C 0.680 -2.637 0.895
O 0.300 -2.050 1.897
N 1.399 -3.780 0.966
C 1.804 -4.324 2.247
H -1.097 2.070 -4.453
H -1.994 -2.197 -1.868
H -1.548 -1.633 0.248
H -0.305 0.122 1.022
H -2.435 0.681 -0.822
H 0.157 2.391 0.565
H -2.722 4.937 1.584
H 0.478 0.974 -1.643
H 2.688 0.466 -0.906
H 2.009 -0.109 0.610
H 1.558 -1.328 -2.151
H 2.535 -2.031 -0.869
H 0.186 -2.995 -1.148
H 1.714 -4.215 0.120
H 2.546 -3.688 2.728
H 2.225 -5.312 2.090
H 0.943 -4.397 2.905

C#CON[C@@H]1C[C@@H]2[C@@H](N)NCC[C@]23CC[C@@H](C(=O)O)[C@H]13, C14H21N3O3:

Rotational constants (GHz): 0.628, 0.245, 0.197

41
C#CON[C@@H]1C[C@@H]2[C@@H](N)NCC[C@]23CC[C@@H](C(=O)O)[C@H]13
C 5.232 -0.403 -0.381
C 4.370 -0.088 0.397
O 3.463 0.314 1.244
N 2.378 -0.682 1.334
C 1.145 0.091 1.354
C -0.001 -0.801 1.860
C -1.204 -0.089 1.263
C -2.595 -0.690 1.315
N -2.948 -1.052 2.668
N -3.560 0.255 0.727
C -3.191 0.730 -0.610
C -1.751 1.249 -0.742
C -0.779 0.217 -0.177
C -0.695 -1.010 -1.109
C 0.367 -0.610 -2.126
C 1.450 0.051 -1.250
C 2.247 1.067 -2.020
O 2.321 2.247 -1.795
O 2.882 0.493 -3.065
C 0.708 0.641 -0.040
H 5.994 -0.680 -1.063
H 2.527 -1.053 2.270
H 1.256 0.938 2.037
H -0.033 -0.860 2.946
H 0.099 -1.815 1.471
H -1.280 0.882 1.778
H -2.628 -1.598 0.706
H -2.862 -0.247 3.277
H -3.918 -1.343 2.697
H -3.618 1.053 1.353
H -3.349 -0.096 -1.306
H -3.898 1.509 -0.892
H -1.538 1.477 -1.789
H -1.644 2.183 -0.183
H -1.644 -1.269 -1.573
H -0.352 -1.889 -0.559
H 0.757 -1.445 -2.703
H -0.043 0.115 -2.832
H 2.149 -0.722 -0.931
H 3.367 1.203 -3.503
H 0.817 1.725 -0.045